Calculated electron affinities of radicals (gas phase, 298.15 K, from a machine-learned potential, ±1.8 kJ/mol):

| radical | anion | electron affinity (kJ/mol) |
| --- | --- | --- |
| [O]CCOCCO | [O-]CCOCCO | 209 |
| [O]CCOCF | [O-]CCOCF | 220 |
| [O]CCOCC(F)(F)F | [O-]CCOCC(F)(F)F | 235 |
| [O]CCOCBr | [O-]CCOCBr | 242 |
| [O]CCOC[N+](=O)[O-] | O=[N+]([O-])COCC[O-] | 259 |